# Conformers (computed, isolated molecules, atoms numbered as in the SMILES, hydrogens last, ±0.4 kJ/mol)

## O=Cc1ccc([C@H](O)c2cccc3ncccc23)nc1

{"conformer": "1", "shape": "O1-C2-C3-C4 1°; C5-C6-C7-O8 171°; C6-C7-O8-H25 16°; C6-C7-C9-C10 -114°; hydrogen bond O8-H···N19 1.99 Å", "relative_energy_kj_per_mol": 0.0}
{"conformer": "2", "shape": "O1-C2-C3-C4 0°; C5-C6-C7-O8 -161°; C6-C7-O8-H25 -22°; C6-C7-C9-C10 11°; hydrogen bond O8-H···N19 2.01 Å", "relative_energy_kj_per_mol": 4.8}
{"conformer": "3", "shape": "O1-C2-C3-C4 1°; C5-C6-C7-O8 176°; C6-C7-O8-H25 7°; C6-C7-C9-C10 85°; hydrogen bond O8-H···N19 1.93 Å", "relative_energy_kj_per_mol": 5.8}
{"conformer": "4", "shape": "O1-C2-C3-C4 180°; C5-C6-C7-O8 148°; C6-C7-O8-H25 32°; C6-C7-C9-C10 95°; hydrogen bond O8-H···N19 2.04 Å", "relative_energy_kj_per_mol": 7.5}
{"conformer": "5", "shape": "O1-C2-C3-C4 0°; C5-C6-C7-O8 72°; C6-C7-O8-H25 62°; C6-C7-C9-C10 111°", "relative_energy_kj_per_mol": 8.6}

## O=Cc1ccc(CCO)c(O)c1

{"conformer": "1", "shape": "O1-C2-C3-C4 0°; C5-C6-C7-C8 -105°; C6-C7-C8-O9 -72°; C7-C8-O9-H20 162°; C6-C10-O11-H21 -31°; hydrogen bond O11-H···O9 1.79 Å", "relative_energy_kj_per_mol": 0.0}
{"conformer": "2", "shape": "O1-C2-C3-C4 180°; C5-C6-C7-C8 104°; C6-C7-C8-O9 72°; C7-C8-O9-H20 -162°; C6-C10-O11-H21 32°; hydrogen bond O11-H···O9 1.80 Å", "relative_energy_kj_per_mol": 1.1}
{"conformer": "3", "shape": "O1-C2-C3-C4 -180°; C5-C6-C7-C8 -98°; C6-C7-C8-O9 63°; C7-C8-O9-H20 -64°; C6-C10-O11-H21 179°", "relative_energy_kj_per_mol": 9.0}
{"conformer": "4", "shape": "O1-C2-C3-C4 179°; C5-C6-C7-C8 95°; C6-C7-C8-O9 -67°; C7-C8-O9-H20 172°; C6-C10-O11-H21 -179°", "relative_energy_kj_per_mol": 12.7}

## O=Cc1ccc(COc2cscn2)c(F)c1

{"conformer": "1", "shape": "O1-C2-C3-C4 180°; C5-C6-C7-O8 -14°; C6-C7-O8-C9 -74°; C7-O8-C9-C10 172°", "relative_energy_kj_per_mol": 0.0}
{"conformer": "2", "shape": "O1-C2-C3-C4 -1°; C5-C6-C7-O8 -15°; C6-C7-O8-C9 -75°; C7-O8-C9-C10 173°", "relative_energy_kj_per_mol": 1.3}
{"conformer": "3", "shape": "O1-C2-C3-C4 -180°; C5-C6-C7-O8 -1°; C6-C7-O8-C9 -180°; C7-O8-C9-C10 0°", "relative_energy_kj_per_mol": 2.8}
{"conformer": "4", "shape": "O1-C2-C3-C4 0°; C5-C6-C7-O8 0°; C6-C7-O8-C9 -180°; C7-O8-C9-C10 180°", "relative_energy_kj_per_mol": 2.9}
{"conformer": "5", "shape": "O1-C2-C3-C4 -180°; C5-C6-C7-O8 -39°; C6-C7-O8-C9 -73°; C7-O8-C9-C10 -2°", "relative_energy_kj_per_mol": 4.3}